Conformers, calculated (gas phase, atoms numbered as in the SMILES, hydrogens last, ±0.4 kJ/mol)

COC(=O)CNC(=O)NCS(C)(=O)=O

conformer	shape	relative energy (kJ/mol)
1	C1-O2-C3-O4 0°; O2-C3-C5-N6 175°; C3-C5-N6-C7 -95°; C5-N6-C7-O8 -15°; N6-C7-N9-C10 170°	0.00
2	C1-O2-C3-O4 1°; O2-C3-C5-N6 11°; C3-C5-N6-C7 69°; C5-N6-C7-O8 16°; N6-C7-N9-C10 170°	3.57
3	C1-O2-C3-O4 2°; O2-C3-C5-N6 14°; C3-C5-N6-C7 68°; C5-N6-C7-O8 13°; N6-C7-N9-C10 -171°	5.30
4	C1-O2-C3-O4 0°; O2-C3-C5-N6 177°; C3-C5-N6-C7 -169°; C5-N6-C7-O8 4°; N6-C7-N9-C10 -26°; hydrogen bond N6-H···O13 2.05 Å	11.48
5	C1-O2-C3-O4 0°; O2-C3-C5-N6 175°; C3-C5-N6-C7 158°; C5-N6-C7-O8 10°; N6-C7-N9-C10 -29°	14.37

O=C(CCCO)C[C@@H]1CO1

conformer	shape	relative energy (kJ/mol)
1	O1-C2-C3-C4 -2°; C2-C3-C4-C5 85°; C3-C4-C5-O6 -51°; C4-C5-O6-H17 -37°; O1-C2-C7-C8 85°; hydrogen bond O6-H···O1 2.09 Å	0.00
2	O1-C2-C3-C4 44°; C2-C3-C4-C5 61°; C3-C4-C5-O6 57°; C4-C5-O6-H17 -120°; O1-C2-C7-C8 -125°; hydrogen bond O6-H···O10 2.04 Å	1.00
3	O1-C2-C3-C4 -2°; C2-C3-C4-C5 -73°; C3-C4-C5-O6 -61°; C4-C5-O6-H17 178°; O1-C2-C7-C8 -80°	3.86
4	O1-C2-C3-C4 13°; C2-C3-C4-C5 68°; C3-C4-C5-O6 57°; C4-C5-O6-H17 -180°; O1-C2-C7-C8 1°	4.47
5	O1-C2-C3-C4 12°; C2-C3-C4-C5 69°; C3-C4-C5-O6 59°; C4-C5-O6-H17 -180°; O1-C2-C7-C8 27°	4.55

NN[C@@]1(OC[C@@H](F)C=O)CSC[C@@H]1Br

conformer	shape	relative energy (kJ/mol)
1	H15-N1-N2-C3 149°; N1-N2-C3-O4 168°; N2-C3-O4-C5 63°; C3-O4-C5-C6 -153°; O4-C5-C6-F7 -69°	0.00
2	H15-N1-N2-C3 40°; N1-N2-C3-O4 65°; N2-C3-O4-C5 59°; C3-O4-C5-C6 -165°; O4-C5-C6-F7 -69°; hydrogen bond N1-H···O9 2.27 Å	8.65
3	H15-N1-N2-C3 150°; N1-N2-C3-O4 66°; N2-C3-O4-C5 -78°; C3-O4-C5-C6 132°; O4-C5-C6-F7 -67°	10.82
4	H15-N1-N2-C3 -80°; N1-N2-C3-O4 -53°; N2-C3-O4-C5 109°; C3-O4-C5-C6 -175°; O4-C5-C6-F7 -67°	11.52
5	H15-N1-N2-C3 -45°; N1-N2-C3-O4 -61°; N2-C3-O4-C5 -60°; C3-O4-C5-C6 170°; O4-C5-C6-F7 158°; hydrogen bond N1-H···O9 2.18 Å	15.75

NN[C@@]1(OC[C@@H](F)C=O)CSC[C@H]1Br

conformer	shape	relative energy (kJ/mol)
1	H15-N1-N2-C3 -73°; N1-N2-C3-O4 64°; N2-C3-O4-C5 61°; C3-O4-C5-C6 -148°; O4-C5-C6-F7 68°	0.00
2	H15-N1-N2-C3 -157°; N1-N2-C3-O4 -56°; N2-C3-O4-C5 -55°; C3-O4-C5-C6 145°; O4-C5-C6-F7 -70°	4.09
3	H15-N1-N2-C3 88°; N1-N2-C3-O4 47°; N2-C3-O4-C5 69°; C3-O4-C5-C6 -159°; O4-C5-C6-F7 67°	6.04
4	H15-N1-N2-C3 -80°; N1-N2-C3-O4 63°; N2-C3-O4-C5 56°; C3-O4-C5-C6 -164°; O4-C5-C6-F7 -68°	8.78
5	H15-N1-N2-C3 -93°; N1-N2-C3-O4 -48°; N2-C3-O4-C5 -55°; C3-O4-C5-C6 -178°; O4-C5-C6-F7 -67°	9.15